Calculated proton affinities (gas phase, 298.15 K, machine-learned potential, ±0.4 kcal/mol)

O=C=CCC1CO1:

ion formed	atom	proton affinity (kcal/mol)
O=C=CCC1C[OH+]1	O	189.0

O=C=CCCC(=O)O:

ion formed	atom	proton affinity (kcal/mol)
O=C=CCCC(O)=[OH+]	O	190.4

O=C=CCCCO:

ion formed	atom	proton affinity (kcal/mol)
O=C=CCCC[OH2+]	O	190.2

O=C=CCCF:

ion formed	atom	proton affinity (kcal/mol)
[OH+]=C=CCCF	O	167.4